Computed enthalpies of homolysis (gas phase, 298.15 K, ±2 kJ/mol)

CC(C)(C)c1cc(C2CC2)[nH]n1:

bond	radicals formed	enthalpy of homolysis (kJ/mol)
C-H	CC(C)(C)c1[c]c(C2CC2)[nH]n1 + [H] (hydrogen atom)	500
C-C	CC(C)(C)c1c[c][nH]n1 + [CH]1CC1	499
C-H	CC(C)(C)c1cc(C2[CH]C2)[nH]n1 + [H] (hydrogen atom)	453
C-C	C[C](C)C (tert-butyl radical) + [c]1cc(C2CC2)[nH]n1	440
C-H	[CH2]C(C)(C)c1cc(C2CC2)[nH]n1 + [H] (hydrogen atom)	428
N-H	CC(C)(C)C1=N[N]C(C2CC2)=C1 + [H] (hydrogen atom)	411
C-H	CC(C)(C)c1cc([C]2CC2)[nH]n1 + [H] (hydrogen atom)	408
C-C	[CH3] (methyl radical) + C[C](C)c1cc(C2CC2)[nH]n1	323

FC(F)(F)c1ccc2ccc(S)nc2c1:

bond	radicals formed	enthalpy of homolysis (kJ/mol)
C-F	[F] (fluorine atom) + F[C](F)c1ccc2ccc(S)nc2c1	494
C-H	FC(F)(F)c1[c]c2nc(S)ccc2cc1 + [H] (hydrogen atom)	488
C-H	FC(F)(F)c1[c]cc2ccc(S)nc2c1 + [H] (hydrogen atom)	480
C-H	FC(F)(F)c1ccc2c[c]c(S)nc2c1 + [H] (hydrogen atom)	476
C-H	FC(F)(F)c1c[c]c2ccc(S)nc2c1 + [H] (hydrogen atom)	475
C-H	FC(F)(F)c1ccc2[c]cc(S)nc2c1 + [H] (hydrogen atom)	473
C-C	F[C](F)F + Sc1ccc2cc[c]cc2n1	461
S-H	FC(F)(F)c1ccc2ccc([S])nc2c1 + [H] (hydrogen atom)	367
C-S	FC(F)(F)c1ccc2cc[c]nc2c1 + [SH] (sulfanyl radical)	356

C=COCC(=C)SC:

bond	radicals formed	enthalpy of homolysis (kJ/mol)
C-H	[CH]=COCC(=C)SC + [H] (hydrogen atom)	471
C-H	[CH]=C(COC=C)SC + [H] (hydrogen atom)	464
C-H	C=[C]OCC(=C)SC + [H] (hydrogen atom)	459
C-O	[CH]=C (vinyl radical) + C=C(C[O])SC	421
C-H	[CH2]SC(=C)COC=C + [H] (hydrogen atom)	394
C-C	[CH2]OC=C + C=[C]SC	381
C-H	C=CO[CH]C(=C)SC + [H] (hydrogen atom)	351
C-S	C=[C]COC=C + C[S]	348
C-S	C=COCC(=C)[S] + [CH3] (methyl radical)	276
C-O	C=C[O] + [CH2]C(=C)SC	214

CCc1cccc(C(=O)OCCO)c1:

bond	radicals formed	enthalpy of homolysis (kJ/mol)
C-H	CCc1cc[c]c(C(=O)OCCO)c1 + [H] (hydrogen atom)	477
C-H	CCc1[c]c(C(=O)OCCO)ccc1 + [H] (hydrogen atom)	475
C-H	CCc1c[c]cc(C(=O)OCCO)c1 + [H] (hydrogen atom)	472
C-H	CCc1[c]ccc(C(=O)OCCO)c1 + [H] (hydrogen atom)	471
C-C	CCc1c[c]ccc1 + O=[C]OCCO	452
O-H	CCc1cccc(C(=O)OCC[O])c1 + [H] (hydrogen atom)	447
C-C	[CH2]C (ethyl radical) + O=C(OCCO)c1c[c]ccc1	430
C-H	[CH2]Cc1cccc(C(=O)OCCO)c1 + [H] (hydrogen atom)	427
C-O	CCc1cccc([C]=O)c1 + [O]CCO	420
C-H	CCc1cccc(C(=O)O[CH]CO)c1 + [H] (hydrogen atom)	415
C-O	[CH2]COC(=O)c1cccc(CC)c1 + [OH] (hydroxyl radical)	401
C-H	CCc1cccc(C(=O)OC[CH]O)c1 + [H] (hydrogen atom)	382
C-O	CCc1cccc(C([O])=O)c1 + [CH2]CO	378
C-H	C[CH]c1cccc(C(=O)OCCO)c1 + [H] (hydrogen atom)	367
C-C	[CH2]OC(=O)c1cccc(CC)c1 + [CH2]O	365
C-C	[CH3] (methyl radical) + [CH2]c1cccc(C(=O)OCCO)c1	327

COC=CP(C)C:

bond	radicals formed	enthalpy of homolysis (kJ/mol)
C-H	CO[C]=CP(C)C + [H] (hydrogen atom)	460
C-H	COC=[C]P(C)C + [H] (hydrogen atom)	429
C-O	C[O] (methoxy radical) + [CH]=CP(C)C	424
C-H	[CH2]OC=CP(C)C + [H] (hydrogen atom)	413
C-H	[CH2]P(C)C=COC + [H] (hydrogen atom)	408
C-P	[CH]=COC + C[P]C	366
C-P	COC=C[P]C + [CH3] (methyl radical)	295
C-O	[CH3] (methyl radical) + CP(C)C=C[O]	248

CC1(C2CCC2)OCCO1:

bond	radicals formed	enthalpy of homolysis (kJ/mol)
C-H	[CH2]C1(C2CCC2)OCCO1 + [H] (hydrogen atom)	434
C-H	CC1(C2[CH]CC2)OCCO1 + [H] (hydrogen atom)	420
C-H	CC1(C2C[CH]C2)OCCO1 + [H] (hydrogen atom)	419
C-H	CC1([C]2CCC2)OCCO1 + [H] (hydrogen atom)	419
C-H	CC1(C2CCC2)O[CH]CO1 + [H] (hydrogen atom)	397
C-C	C[C]1OCCO1 + [CH]1CCC1	367
C-C	[CH3] (methyl radical) + C1CC([C]2OCCO2)C1	364